## Computed bonds broken and formed (isolated molecules, 298.15 K, bond dissociation enthalpies in kJ/mol, ±2 kJ/mol)

CC(C)c1cc(O)cc(C(N)=O)c1 + C (methane) -> CO (methanol) + CC(C)c1cccc(C(N)=O)c1; broken O-C in CC(C)c1cc(O)cc(C(N)=O)c1 468.1, C-H in C (methane) 438.0; formed O-C in CO (methanol) 384.1, C-H in CC(C)c1cccc(C(N)=O)c1 471.5; ΔH 906.1 - 855.6 = 50.5 kJ/mol